## Bond dissociation enthalpy by substituent (calculated, isolated molecules, 298.15 K, ±0.03 eV)

{"substituent": "hydroxymethyl", "molecule": "CC(=O)OCNC(=O)OCCO", "product": "CC(=O)OC[NH] + O=[C]OCCO", "bond_dissociation_enthalpy_ev": 4.446}
{"substituent": "amino", "molecule": "CC(=O)OCNC(=O)OCN", "product": "CC(=O)OC[NH] + NCO[C]=O", "bond_dissociation_enthalpy_ev": 4.480}
{"substituent": "methylthio", "molecule": "CSCOC(=O)NCOC(C)=O", "product": "CSCO[C]=O + CC(=O)OC[NH]", "bond_dissociation_enthalpy_ev": 4.486}
{"substituent": "chloro", "molecule": "CC(=O)OCNC(=O)OCCl", "product": "CC(=O)OC[NH] + O=[C]OCCl", "bond_dissociation_enthalpy_ev": 4.491}
{"substituent": "methoxy", "molecule": "COCOC(=O)NCOC(C)=O", "product": "COCO[C]=O + CC(=O)OC[NH]", "bond_dissociation_enthalpy_ev": 4.492}
{"substituent": "ethyl", "molecule": "CCCOC(=O)NCOC(C)=O", "product": "CCCO[C]=O + CC(=O)OC[NH]", "bond_dissociation_enthalpy_ev": 4.502}
{"substituent": "aminomethyl", "molecule": "CC(=O)OCNC(=O)OCCN", "product": "CC(=O)OC[NH] + NCCO[C]=O", "bond_dissociation_enthalpy_ev": 4.502}
{"substituent": "methyl", "molecule": "CCOC(=O)NCOC(C)=O", "product": "CCO[C]=O + CC(=O)OC[NH]", "bond_dissociation_enthalpy_ev": 4.504}
{"substituent": "vinyl", "molecule": "C=CCOC(=O)NCOC(C)=O", "product": "C=CCO[C]=O + CC(=O)OC[NH]", "bond_dissociation_enthalpy_ev": 4.507}
{"substituent": "isopropyl", "molecule": "CC(=O)OCNC(=O)OCC(C)C", "product": "CC(=O)OC[NH] + CC(C)CO[C]=O", "bond_dissociation_enthalpy_ev": 4.508}
{"substituent": "acetoxy", "molecule": "CC(=O)OCNC(=O)OCOC(C)=O", "product": "CC(=O)OC[NH] + CC(=O)OCO[C]=O", "bond_dissociation_enthalpy_ev": 4.512}
{"substituent": "phenyl", "molecule": "CC(=O)OCNC(=O)OCc1ccccc1", "product": "CC(=O)OC[NH] + O=[C]OCc1ccccc1", "bond_dissociation_enthalpy_ev": 4.513}
{"substituent": "carbamoyl", "molecule": "CC(=O)OCNC(=O)OCC(N)=O", "product": "CC(=O)OC[NH] + NC(=O)CO[C]=O", "bond_dissociation_enthalpy_ev": 4.523}
{"substituent": "benzyl", "molecule": "CC(=O)OCNC(=O)OCCc1ccccc1", "product": "CC(=O)OC[NH] + O=[C]OCCc1ccccc1", "bond_dissociation_enthalpy_ev": 4.551}
{"substituent": "fluoro", "molecule": "CC(=O)OCNC(=O)OCF", "product": "CC(=O)OC[NH] + O=[C]OCF", "bond_dissociation_enthalpy_ev": 4.554}
{"substituent": "mercapto", "molecule": "CC(=O)OCNC(=O)OCS", "product": "CC(=O)OC[NH] + O=[C]OCS", "bond_dissociation_enthalpy_ev": 4.568}
{"substituent": "acetyl", "molecule": "CC(=O)COC(=O)NCOC(C)=O", "product": "CC(=O)CO[C]=O + CC(=O)OC[NH]", "bond_dissociation_enthalpy_ev": 4.582}
{"substituent": "formyl", "molecule": "CC(=O)OCNC(=O)OCC=O", "product": "CC(=O)OC[NH] + O=[C]OCC=O", "bond_dissociation_enthalpy_ev": 4.596}
{"substituent": "trifluoromethyl", "molecule": "CC(=O)OCNC(=O)OCC(F)(F)F", "product": "CC(=O)OC[NH] + O=[C]OCC(F)(F)F", "bond_dissociation_enthalpy_ev": 4.596}
{"substituent": "methoxycarbonyl", "molecule": "COC(=O)COC(=O)NCOC(C)=O", "product": "COC(=O)CO[C]=O + CC(=O)OC[NH]", "bond_dissociation_enthalpy_ev": 4.602}